**Geometry, computed (isolated molecules, Å, at the energy minimum)**

C(=C\C1CC1)/c1ccco1, C9H10O

Rotational constants (GHz): 4.963, 0.592, 0.551

20
C(=C\C1CC1)/c1ccco1
C -1.8943 -0.2639 1.3078
C -0.4764 -0.3071 0.8930
C 1.9464 -0.2565 -1.9891
C -2.9721 0.2328 0.3922
H 4.1459 -0.2790 -2.4841
C 1.3481 -0.2703 -0.7639
C 3.3564 -0.2811 -1.7545
C -0.0422 -0.2639 -0.3733
H 0.2571 -0.3649 1.6895
H -0.7465 -0.2279 -1.1945
H -3.2213 1.1563 2.4059
H 4.3664 -0.3293 0.2367
H 1.4372 -0.2334 -2.9362
H -2.1851 -1.0466 1.9965
C 3.5083 -0.3075 -0.4085
H -2.6868 0.5758 -0.5903
C -2.5502 1.0732 1.5649
H -3.9328 -0.2560 0.4387
H -1.9570 1.9504 1.3556
O 2.2988 -0.3010 0.2134

C(=C/C1CCC1)/c1cccs1, C10H12S

Rotational constants (GHz): 2.380, 0.481, 0.430

23
C(=C/C1CCC1)/c1cccs1
C 1.6395 1.1026 -0.5981
H 2.4983 3.1360 -0.7525
S 3.6621 -0.0385 0.4584
H -2.1680 -0.9888 -1.4848
H -2.1958 -0.6777 2.2173
C -1.9792 -0.1355 -0.8334
H 0.6783 1.2657 -1.0601
H -2.4864 -1.9499 1.0133
C 2.0471 -0.1283 -0.1432
C 0.0242 -1.5806 0.0393
H -4.0847 -0.3250 -0.0176
C -0.9916 -0.5293 0.3006
H 4.6842 2.1708 0.3385
C -2.2301 -0.8991 1.1531
C 2.6290 2.1094 -0.4474
H -1.7296 0.7304 -1.4445
H -0.3517 -2.5979 -0.0120
H 1.9605 -2.2873 -0.2698
C -3.0811 0.0053 0.2373
C 3.7793 1.6322 0.1146
H -3.1274 1.0226 0.6223
H -0.5215 0.3700 0.7000
C 1.3442 -1.4070 -0.1316

C(=C\C1CCC1)/c1cccs1, C10H12S

Rotational constants (GHz): 3.359, 0.376, 0.357

23
C(=C\C1CCC1)/c1cccs1
C -0.8746 2.0136 -2.6509
C -0.4853 -1.5958 2.3642
H -1.0746 2.5747 -4.7838
H -1.5182 -1.5565 2.7024
S 0.1815 -0.2844 -2.9970
H -1.2850 2.8926 -2.1763
H 0.3437 -0.9061 4.2669
H 0.4673 -1.1023 -0.3365
H -0.0031 0.2487 -5.3692
H -0.7644 1.6707 0.0541
H -0.3524 -2.4649 1.7193
H -0.3402 0.5648 2.1228
H 2.0401 0.1722 2.7502
C 1.4405 -0.6610 2.3906
C -0.7612 1.8424 -4.0565
H 1.0918 -2.4319 3.7614
C -0.3767 0.8137 -0.4872
C 0.1000 -0.3317 1.6821
C 0.6462 -1.5051 3.4093
C 0.0779 -0.2410 0.2024
C -0.2054 0.6410 -4.3873
H 2.0562 -1.2959 1.7526
C -0.4042 0.9421 -1.9336

C(=C/[C@@H]1CO1)/c1ccccc1, C10H10O

Rotational constants (GHz): 2.812, 0.587, 0.516

21
C(=C/[C@@H]1CO1)/c1ccccc1
H -0.7333 -0.7702 -1.6269
C 0.1858 -1.2442 0.9664
C 1.6570 2.7066 0.2595
H -3.2907 -2.2056 -0.5943
C -0.1452 1.1090 0.1439
C 0.3472 2.3895 -0.0819
H -3.1670 -1.1345 -2.0848
C -1.2427 -1.5537 -1.0798
C 0.6672 0.1205 0.7082
H -0.9472 -2.9510 0.5393
C 2.4689 1.7384 0.8423
H -0.2970 3.1426 -0.5131
H 3.4847 1.9794 1.1219
H 2.6075 -0.2882 1.5280
H 0.5814 -1.7176 1.8573
C 1.9747 0.4616 1.0713
H 2.0380 3.7027 0.0856
C -2.6666 -1.7691 -1.3642
C -0.6647 -1.9568 0.2146
H -1.1767 0.8835 -0.0876
O -1.6815 -2.6430 -1.9056